## Enthalpies of homolysis (computed, gas phase, 298.15 K, machine-learned potential, ±2 kJ/mol)

### CC(=O)Nc1cc2cccc(N)c2[nH]1

bond: radicals formed; enthalpy of homolysis (kJ/mol)
C-N: C[C]=O (acetyl radical) + [NH]c1cc2cccc(N)c2[nH]1; 316.7
N-H: CC(=O)[N]c1cc2cccc(N)c2[nH]1 + [H] (hydrogen atom); 349.5
N-H: CC(=O)NC1=Cc2cccc(N)c2[N]1 + [H] (hydrogen atom); 351.3
N-H: CC(=O)Nc1cc2cccc([NH])c2[nH]1 + [H] (hydrogen atom); 358.2
C-C: [CH3] (methyl radical) + Nc1cccc2cc(N[C]=O)[nH]c12; 378.9
C-H: [CH2]C(=O)Nc1cc2cccc(N)c2[nH]1 + [H] (hydrogen atom); 407.9
C-N: CC(=O)Nc1cc2ccc[c]c2[nH]1 + [NH2] (amino radical); 434.7
C-H: CC(=O)Nc1cc2c[c]cc(N)c2[nH]1 + [H] (hydrogen atom); 471.4
C-H: CC(=O)Nc1cc2cc[c]c(N)c2[nH]1 + [H] (hydrogen atom); 475.5
C-H: CC(=O)Nc1cc2[c]ccc(N)c2[nH]1 + [H] (hydrogen atom); 476.4
C-N: CC([NH])=O + Nc1cccc2c[c][nH]c12; 498.6
C-H: CC(=O)Nc1[c]c2cccc(N)c2[nH]1 + [H] (hydrogen atom); 503.6

### O=NC(Br)CC(F)(F)F

C-N: [N]=O + FC(F)(F)C[CH]Br; 146.9
C-Br: O=N[CH]CC(F)(F)F + [Br] (bromine atom); 154.1
C-C: O=N[CH]Br + [CH2]C(F)(F)F; 254.0
C-H: O=N[C](Br)CC(F)(F)F + [H] (hydrogen atom); 291.2
C-C: [CH2]C(Br)N=O + F[C](F)F; 399.3
C-H: O=NC(Br)[CH]C(F)(F)F + [H] (hydrogen atom); 422.1
C-F: O=NC(Br)C[C](F)F + [F] (fluorine atom); 530.7

### CC(=O)Nc1cccc(OCC(N)=O)c1

C-O: CC(=O)Nc1cccc([O])c1 + [CH2]C(N)=O; 268.5
C-N: C[C]=O (acetyl radical) + [NH]c1cccc(OCC(N)=O)c1; 348.9
C-C: [CH2]Oc1cccc(NC(C)=O)c1 + N[C]=O; 358.0
C-C: [CH3] (methyl radical) + NC(=O)COc1cccc(N[C]=O)c1; 368.9
C-H: CC(=O)Nc1cccc(O[CH]C(N)=O)c1 + [H] (hydrogen atom); 380.4
N-H: CC(=O)[N]c1cccc(OCC(N)=O)c1 + [H] (hydrogen atom); 404.3
C-H: [CH2]C(=O)Nc1cccc(OCC(N)=O)c1 + [H] (hydrogen atom); 411.3
C-N: CC(=O)Nc1cccc(OC[C]=O)c1 + [NH2] (amino radical); 423.4
C-O: CC(=O)Nc1c[c]ccc1 + NC(=O)C[O]; 424.7
C-N: CC([NH])=O + NC(=O)COc1c[c]ccc1; 461.3
C-H: CC(=O)Nc1[c]c(OCC(N)=O)ccc1 + [H] (hydrogen atom); 471.9
C-H: CC(=O)Nc1c[c]cc(OCC(N)=O)c1 + [H] (hydrogen atom); 472.7
C-H: CC(=O)Nc1cc[c]c(OCC(N)=O)c1 + [H] (hydrogen atom); 476.1
C-H: CC(=O)Nc1[c]ccc(OCC(N)=O)c1 + [H] (hydrogen atom); 477.6
N-H: CC(=O)Nc1cccc(OCC([NH])=O)c1 + [H] (hydrogen atom); 484.8

### CC(=O)Nc1cnccc1F

C-N: C[C]=O (acetyl radical) + [NH]c1cnccc1F; 346.1
C-C: [CH3] (methyl radical) + O=[C]Nc1cnccc1F; 372.6
C-H: [CH2]C(=O)Nc1cnccc1F + [H] (hydrogen atom); 410.2
N-H: CC(=O)[N]c1cnccc1F + [H] (hydrogen atom); 413.0
C-H: CC(=O)Nc1cn[c]cc1F + [H] (hydrogen atom); 451.7
C-H: CC(=O)Nc1[c]nccc1F + [H] (hydrogen atom); 454.6
C-N: CC([NH])=O + Fc1[c]cncc1; 464.4
C-H: CC(=O)Nc1cnc[c]c1F + [H] (hydrogen atom); 482.3
C-F: CC(=O)Nc1[c]ccnc1 + [F] (fluorine atom); 525.8

### CSc1ccc2cccc(O)c2c1

C-S: [CH3] (methyl radical) + Oc1cccc2ccc([S])cc12; 280.2
O-H: CSc1ccc2cccc([O])c2c1 + [H] (hydrogen atom); 337.5
C-S: C[S] + Oc1cccc2cc[c]cc12; 365.6
C-H: [CH2]Sc1ccc2cccc(O)c2c1 + [H] (hydrogen atom); 394.5
C-O: CSc1ccc2ccc[c]c2c1 + [OH] (hydroxyl radical); 468.8
C-H: CSc1ccc2c[c]cc(O)c2c1 + [H] (hydrogen atom); 472.4
C-H: CSc1c[c]c2cccc(O)c2c1 + [H] (hydrogen atom); 473.4
C-H: CSc1[c]cc2cccc(O)c2c1 + [H] (hydrogen atom); 474.0
C-H: CSc1ccc2cc[c]c(O)c2c1 + [H] (hydrogen atom); 474.7
C-H: CSc1[c]c2c(O)cccc2cc1 + [H] (hydrogen atom); 475.0
C-H: CSc1ccc2[c]ccc(O)c2c1 + [H] (hydrogen atom); 476.7

### CC(C)(N)CC#N

C-C: C[C](C)N + [CH2]C#N; 323.1
C-C: [CH3] (methyl radical) + C[C](N)CC#N; 348.5
C-N: C[C](C)CC#N + [NH2] (amino radical); 366.0
C-H: CC(C)(N)[CH]C#N + [H] (hydrogen atom); 393.1
N-H: CC(C)([NH])CC#N + [H] (hydrogen atom); 423.9
C-H: [CH2]C(C)(N)CC#N + [H] (hydrogen atom); 427.4
C-C: [CH2]C(C)(C)N + [C]#N; 512.4

### CP(C)(=O)C1CCCO1

C-P: C[P](C)=O + [CH]1CCCO1; 326.9
C-P: [CH3] (methyl radical) + C[P](=O)C1CCCO1; 359.5
C-H: CP(C)(=O)[C]1CCCO1 + [H] (hydrogen atom); 373.1
C-H: CP(C)(=O)C1CC[CH]O1 + [H] (hydrogen atom); 393.9
C-H: CP(C)(=O)C1[CH]CCO1 + [H] (hydrogen atom); 406.1
C-H: CP(C)(=O)C1C[CH]CO1 + [H] (hydrogen atom); 412.1
C-H: [CH2]P(C)(=O)C1CCCO1 + [H] (hydrogen atom); 429.5

### C#CCCc1cccc([N+](=O)[O-])c1

C-C: C#C[CH2] + [CH2]c1cccc([N+](=O)[O-])c1; 280.8
C-N: C#CCCc1c[c]ccc1 + O=[N+][O-]; 308.6
C-H: C#C[CH]Cc1cccc([N+](=O)[O-])c1 + [H] (hydrogen atom); 374.7
C-H: C#CC[CH]c1cccc([N+](=O)[O-])c1 + [H] (hydrogen atom); 374.8
C-C: C#CC[CH2] + O=[N+]([O-])c1c[c]ccc1; 438.1
C-H: C#CCCc1[c]ccc([N+](=O)[O-])c1 + [H] (hydrogen atom); 473.2
C-H: C#CCCc1c[c]cc([N+](=O)[O-])c1 + [H] (hydrogen atom); 474.4
C-H: C#CCCc1[c]c([N+](=O)[O-])ccc1 + [H] (hydrogen atom); 482.1
C-H: C#CCCc1cc[c]c([N+](=O)[O-])c1 + [H] (hydrogen atom); 484.3
C-C: [C]#C + [CH2]Cc1cccc([N+](=O)[O-])c1; 525.0
C-H: [C]#CCCc1cccc([N+](=O)[O-])c1 + [H] (hydrogen atom); 558.0